## Conformers (computed, gas phase, atoms numbered as in the SMILES, hydrogens last, ±0.1 kcal/mol)

### C[C@H](c1cc2cccnc2cn1)[C@H]1N[C@@H]1C(C)(C)c1nn[nH]n1

conformer	shape	energy above the lowest (kcal/mol)
1	C1-C2-C3-C4 128°; C1-C2-C13-N14 -155°; N14-C15-C16-C17 -167°; C15-C16-C19-N20 67°; hydrogen bond N14-H···N20 2.23 Å	0.00
2	C1-C2-C3-C4 130°; C1-C2-C13-N14 74°; N14-C15-C16-C17 -45°; C15-C16-C19-N20 13°; hydrogen bond N14-H···N12 2.25 Å	0.25
3	C1-C2-C3-C4 -20°; C1-C2-C13-N14 -22°; N14-C15-C16-C17 86°; C15-C16-C19-N20 -74°	0.34
4	C1-C2-C3-C4 143°; C1-C2-C13-N14 -25°; N14-C15-C16-C17 -44°; C15-C16-C19-N20 -86°	0.44
5	C1-C2-C3-C4 123°; C1-C2-C13-N14 -157°; N14-C15-C16-C17 72°; C15-C16-C19-N20 -179°	2.21

### C[C@H](c1cc2cccnc2cn1)[C@@H]1N[C@H]1C(C)(C)c1nn[nH]n1

conformer	shape	energy above the lowest (kcal/mol)
1	C1-C2-C3-C4 -36°; C1-C2-C13-N14 -90°; N14-C15-C16-C17 29°; C15-C16-C19-N20 -84°	0.00
2	C1-C2-C3-C4 118°; C1-C2-C13-N14 -85°; N14-C15-C16-C17 -75°; C15-C16-C19-N20 -67°; hydrogen bond N14-H···N20 2.24 Å	0.25
3	C1-C2-C3-C4 -29°; C1-C2-C13-N14 -89°; N14-C15-C16-C17 -98°; C15-C16-C19-N20 -83°	0.59
4	C1-C2-C3-C4 -17°; C1-C2-C13-N14 -78°; N14-C15-C16-C17 -73°; C15-C16-C19-N20 -67°; hydrogen bond N14-H···N20 2.24 Å	0.88
5	C1-C2-C3-C4 -15°; C1-C2-C13-N14 -79°; N14-C15-C16-C17 -74°; C15-C16-C19-N20 -65°; hydrogen bond N14-H···N20 2.21 Å	0.88

### C[C@H](c1cc2cccnc2cn1)[C@@H]1N[C@@H]1C(C)(C)c1nn[nH]n1

conformer	shape	energy above the lowest (kcal/mol)
1	C1-C2-C3-C4 -94°; C1-C2-C13-N14 -98°; N14-C15-C16-C17 86°; C15-C16-C19-N20 -47°	0.00
2	C1-C2-C3-C4 116°; C1-C2-C13-N14 -75°; N14-C15-C16-C17 106°; C15-C16-C19-N20 143°	0.56
3	C1-C2-C3-C4 119°; C1-C2-C13-N14 -75°; N14-C15-C16-C17 -156°; C15-C16-C19-N20 -105°	1.46
4	C1-C2-C3-C4 -28°; C1-C2-C13-N14 -79°; N14-C15-C16-C17 83°; C15-C16-C19-N20 159°	2.87

### C[C@H](c1cc2cnccc2cn1)c1cc(N)ccc1S

conformer	shape	energy above the lowest (kcal/mol)
1	C1-C2-C3-C4 138°; C1-C2-C13-C14 59°; C14-C15-N16-H31 25°; C18-C19-S20-H35 -106°	0.00
2	C1-C2-C3-C4 -68°; C1-C2-C13-C14 25°; C14-C15-N16-H31 -156°; C18-C19-S20-H35 147°	0.06
3	C1-C2-C3-C4 140°; C1-C2-C13-C14 74°; C14-C15-N16-H31 -156°; C18-C19-S20-H35 -115°	0.09
4	C1-C2-C3-C4 140°; C1-C2-C13-C14 69°; C14-C15-N16-H31 -154°; C18-C19-S20-H35 5°	0.48
5	C1-C2-C3-C4 -2°; C1-C2-C13-C14 -109°; C14-C15-N16-H31 -157°; C18-C19-S20-H35 -108°	1.65